**Proton affinities of O=C1C=CC=CC1CF, calculated (isolated molecules, 298.15 K, from a machine-learned potential, ±0.5 kcal/mol)**

| ion formed | atom | proton affinity (kcal/mol) |
| --- | --- | --- |
| [OH+]=C1C=CC=CC1CF | O | 208.1 |